**Proton affinities, calculated (isolated molecules, 298.15 K, from a machine-learned potential, ±0.02 eV)**

ON=Cc1cnoc1:

ion formed: atom, proton affinity (eV)
ON=Cc1c[nH+]oc1: N, 8.710
O[NH+]=Cc1cnoc1: N, 8.674
[OH2+]N=Cc1cnoc1: O, 7.506

ON=Cc1conc1O:

ON=Cc1co[nH+]c1O: N, 9.070
O[NH+]=Cc1conc1O: N, 8.800
Oc1nocc1C=N[OH2+]: O, 7.549